Geometry, calculated (isolated molecules, Å, at the energy minimum)

33
C11H12BrF4N5
C -1.2450 -0.4772 0.3051
N 0.6872 -0.6047 5.7862
H -0.7856 -2.5063 -0.2559
N 1.4447 -0.2408 3.7207
C -0.1343 2.6112 -1.7948
N 1.7142 -0.3128 5.0083
H 1.0356 0.3730 -3.8570
H 0.1975 -2.3811 -3.0905
F -0.3502 3.7247 -1.0961
H -1.7758 -0.7987 2.7783
H 1.8700 -1.8046 -2.9290
C 0.0069 1.3791 -0.9061
F 2.1235 0.6033 -1.5724
F 0.9627 2.8191 -2.5263
C 0.1434 -0.5131 3.7285
Br -2.1970 2.1461 0.8072
C -0.7733 -1.5148 -0.7094
F -1.1563 2.4797 -2.6589
N -0.3305 -0.7366 4.9788
C 0.4535 -0.1336 -3.0932
C -0.7283 -0.5795 2.5580
H -1.4909 -1.5314 -1.5344
H -2.0514 0.7779 -1.2265
N -0.2839 -0.3909 1.3855
H 1.3821 -1.5024 -0.5087
C -1.3464 0.8726 -0.4042
H -2.2458 -0.7383 0.6687
C 0.6219 -1.1943 -1.2214
C 0.8300 -1.5840 -2.7059
H 0.6201 1.6636 -0.0512
C 0.7723 0.2780 -1.6464
H -0.6072 -0.0291 -3.3164
H 2.6362 -0.1541 5.3794
SMILES: FC(F)(F)[C@H]1[C@H](Br)[C@H](/N=C/c2nn[nH]n2)C[C@H]2CC[C@]21F

33
C11H12BrF4N5
C -1.3030 2.1809 -2.3158
H -1.8626 0.1882 -0.3411
C 2.0076 -0.3990 -2.2679
H 1.0202 0.4639 0.6212
Br -1.3524 2.2440 0.9317
C -0.1822 -0.6958 4.1307
H -1.8764 -1.8699 6.3259
H -0.4765 -2.0319 -0.2679
F -2.5906 1.8692 -2.1806
C -0.0661 0.0028 -2.4863
H 1.0936 -0.4055 -4.2579
H 1.1924 0.2554 2.7677
F -1.1409 3.4331 -1.8802
H 2.3736 0.3413 -1.5577
H 1.2255 -1.9368 0.1434
F -1.2327 -0.4256 -3.0897
C -0.9272 0.7317 -0.2279
N -0.0943 -0.8772 6.2521
H 2.8304 -1.0395 -2.5702
C 0.2515 -0.2997 2.7932
N -1.1832 -1.4277 5.7458
N -0.4294 -0.5752 1.7600
C 1.1515 0.2453 -3.3879
H 1.3620 1.2644 -3.6975
N 0.5603 -0.4025 5.2269
F -1.0280 2.2052 -3.6266
H 0.5423 1.7460 -1.4014
N -1.2989 -1.3496 4.4356
C -0.3869 1.2008 -1.5788
C 0.4062 -1.3924 -0.3296
H 0.5880 -2.0043 -2.3789
C 0.1087 -0.1366 0.4884
C 0.7175 -1.1028 -1.7787
SMILES: FC(F)(F)[C@H]1[C@H](Br)[C@@H](/N=C/c2nn[nH]n2)C[C@@H]2CC[C@@]21F

33
C11H12BrF4N5
C 1.3599 -0.9890 0.5172
H -2.6090 2.6011 -5.2823
C -0.1652 0.2287 2.1498
F 3.7020 -0.7834 0.4882
C -1.8284 0.0883 -1.7695
H 1.3248 -0.1654 -0.2023
F 2.9433 -2.7341 0.9728
H 2.0848 1.2758 3.0184
H -2.6754 -0.5978 -1.8542
C -1.3808 -0.4266 1.5178
H 2.6258 1.3353 1.3229
Br -0.0945 -3.4300 1.2547
C 1.8080 1.0715 1.9861
C 0.1710 -1.8620 0.1250
N -2.1729 2.2450 -4.4488
F 1.6942 -1.2272 2.8666
N -1.0901 2.7987 -3.9297
N -2.6301 1.1991 -3.7889
N -0.9581 0.0179 -0.8502
H -1.9538 -1.6995 -0.1225
N -0.8022 2.0938 -2.8715
F 2.7876 -2.0015 -1.0388
C 1.2398 -0.3522 1.8998
H 0.3316 -2.2712 -0.8686
C 0.3873 1.5939 1.6688
C -1.7476 1.1224 -2.7984
H -2.1937 0.2970 1.4332
H 0.0487 2.4714 2.2122
C -1.1210 -1.0365 0.1386
H -1.7308 -1.2322 2.1632
C 2.7031 -1.6444 0.2551
H 0.2319 1.7414 0.6027
H -0.2900 0.2718 3.2325
SMILES: FC(F)(F)[C@H]1[C@@H](Br)[C@H](/N=C/c2nn[nH]n2)C[C@@H]2CC[C@@]21F

24
C8H7F3N2O2S2
H -1.0707 -0.4156 -2.2702
C -1.5642 0.4992 -1.9838
F 3.1757 -0.7419 -0.5567
C -2.0527 2.3187 -0.5430
H -1.8878 2.8739 0.3701
S 1.3765 -1.5825 3.6080
C 1.4616 -0.3180 0.9919
F 2.4578 -2.4400 0.5572
H 1.8134 0.6845 1.2271
C -1.3007 1.1699 -0.8115
N -2.9835 2.7886 -1.3565
H 0.0432 -0.0186 2.5439
N -3.2428 2.1555 -2.5052
C -2.5551 1.0588 -2.7938
S -0.5591 -2.0102 1.3597
C 2.6941 -1.1297 0.6325
H 0.9347 -0.1317 -1.1486
C 0.6076 -0.8619 2.1501
H -2.8169 0.5905 -3.7323
C 0.4729 -0.2598 -0.1705
H 1.9179 -2.6410 2.9939
O -0.3720 0.8318 0.1232
F 3.6650 -0.9450 1.5264
O -0.2151 -1.4752 -0.2119
SMILES: FC(F)(F)[C@H]1[C@H](Oc2ccnnc2)OS[C@H]1S